Computed forces (eV/Å, ±0.009) and positions (Å), a distorted molecule. Atoms in the order of the SMILES, hydrogens last

**N#CC/C=C\C(=O)Cc1ccco1**

Energy above the relaxed shape: 0.742 eV

22
forces, positions
N -14.107 4.150 1.175 -4.291 2.665 2.054
C 16.381 -4.874 -1.378 -3.276 2.366 1.970
C -1.782 0.540 0.168 -1.796 1.901 1.839
C -0.113 0.128 0.017 -1.709 0.462 1.407
C -0.036 0.011 0.007 -0.587 -0.167 1.032
C -0.020 -0.008 -0.001 0.746 0.473 1.004
O -0.003 0.025 0.012 0.948 1.581 1.460
C 0.002 -0.024 0.003 1.874 -0.337 0.384
C -0.004 0.011 -0.009 1.517 -0.873 -0.953
C 0.006 -0.018 0.009 1.420 -2.122 -1.474
C -0.001 0.003 -0.009 0.998 -1.962 -2.833
C 0.005 0.017 0.029 0.866 -0.629 -3.029
O -0.009 -0.013 -0.035 1.177 0.054 -1.892
H -0.160 0.040 0.017 -1.271 2.548 1.138
H -0.166 0.033 -0.006 -1.293 2.044 2.797
H -0.007 -0.035 -0.007 -2.637 -0.094 1.396
H 0.004 0.001 0.007 -0.648 -1.198 0.711
H -0.001 -0.003 0.000 2.093 -1.180 1.042
H 0.009 0.015 -0.001 2.753 0.303 0.341
H 0.000 0.001 0.003 1.630 -3.041 -0.956
H -0.002 0.003 0.004 0.821 -2.733 -3.562
H 0.002 -0.002 -0.001 0.577 -0.030 -3.871